# Electron affinities of radicals (calculated, isolated molecules, 298.15 K, from a machine-learned potential, ±0.5 kcal/mol)

| radical | anion | electron affinity (kcal/mol) |
| --- | --- | --- |
| C1C[N]OC1 | C1C[N-]OC1 | 7.4 |
| NC(=O)[C]1C=CCC=C1 | NC(=O)[C-]1C=CCC=C1 | 33.6 |
| CC(C)CC=N[O] | CC(C)CC=N[O-] | 34.8 |
| [CH2]C(=O)NCC=C | C=CCNC([CH2-])=O | 37.1 |
| CC(=O)[CH]CC1CC1 | CC(=O)[CH-]CC1CC1 | 40.4 |
| [CH2]C(=O)CCC1CC1 | [CH2-]C(=O)CCC1CC1 | 43.4 |
| N#C[C]1OC1CCO | N#C[C-]1OC1CCO | 50.9 |
| COC[CH]C(=O)SC | COC[CH-]C(=O)SC | 52.5 |
| CCc1cc(C[O])on1 | CCc1cc(C[O-])on1 | 56.0 |
| N#CC1OC1CC[O] | N#CC1OC1CC[O-] | 57.8 |
| [O]CC(Br)C1CO1 | [O-]CC(Br)C1CO1 | 59.9 |
| C=CC[N]C(C)=O | C=CC[N-]C(C)=O | 63.1 |
| [NH]C(=O)C1C=CCC=C1 | [NH-]C(=O)C1C=CCC=C1 | 68.8 |
| [O]C1=CC(=O)OC1=O | O=C1C=C([O-])C(=O)O1 | 92.7 |
| [O]P(=O)(O)CCC(=O)O | O=C(O)CCP(=O)([O-])O | 112.7 |